Computed conformers (isolated molecules, atoms numbered as in the SMILES, hydrogens last, from a machine-learned potential, ±0.1 kcal/mol)

CC(=O)Nc1cccc(NC(=O)CC(F)(F)F)c1

conformer	shape	energy above the lowest (kcal/mol)
1	C1-C2-N4-C5 179°; C2-N4-C5-C6 1°; C8-C9-N10-C11 -177°; C9-N10-C11-O12 -3°; N10-C11-C13-C14 -53°	0.00
2	C1-C2-N4-C5 178°; C2-N4-C5-C6 2°; C8-C9-N10-C11 -179°; C9-N10-C11-O12 1°; N10-C11-C13-C14 61°	0.04
3	C1-C2-N4-C5 -179°; C2-N4-C5-C6 -179°; C8-C9-N10-C11 3°; C9-N10-C11-O12 2°; N10-C11-C13-C14 58°	0.05
4	C1-C2-N4-C5 -176°; C2-N4-C5-C6 -5°; C8-C9-N10-C11 -1°; C9-N10-C11-O12 2°; N10-C11-C13-C14 55°	1.65
5	C1-C2-N4-C5 -177°; C2-N4-C5-C6 178°; C8-C9-N10-C11 0°; C9-N10-C11-O12 0°; N10-C11-C13-C14 -180°	1.81

CC(=O)Nc1cccc(NC(=O)CC=O)c1

conformer	shape	energy above the lowest (kcal/mol)
1	C1-C2-N4-C5 177°; C2-N4-C5-C6 3°; C8-C9-N10-C11 -179°; C9-N10-C11-O12 0°; N10-C11-C13-C14 -1°; hydrogen bond N10-H···O15 1.90 Å	0.00
2	C1-C2-N4-C5 180°; C2-N4-C5-C6 -2°; C8-C9-N10-C11 180°; C9-N10-C11-O12 0°; N10-C11-C13-C14 3°; hydrogen bond N10-H···O15 1.90 Å	0.07
3	C1-C2-N4-C5 -177°; C2-N4-C5-C6 179°; C8-C9-N10-C11 -1°; C9-N10-C11-O12 0°; N10-C11-C13-C14 0°; hydrogen bond N10-H···O15 1.90 Å	0.59
4	C1-C2-N4-C5 178°; C2-N4-C5-C6 2°; C8-C9-N10-C11 1°; C9-N10-C11-O12 0°; N10-C11-C13-C14 -1°; hydrogen bond N10-H···O15 1.89 Å	1.42
5	C1-C2-N4-C5 -176°; C2-N4-C5-C6 -4°; C8-C9-N10-C11 -180°; C9-N10-C11-O12 1°; N10-C11-C13-C14 -120°	1.91